# Conformers (calculated, isolated molecules, atoms numbered as in the SMILES, hydrogens last, ±0.4 kJ/mol)

## CO/C=C\CCCO

conformer: shape | energy above the lowest (kJ/mol)
- 1: C1-O2-C3-C4 -164°; C3-C4-C5-C6 -97°; C4-C5-C6-C7 60°; C5-C6-C7-O8 58°; C6-C7-O8-H20 -77° | 0.00
- 2: C1-O2-C3-C4 -165°; C3-C4-C5-C6 -103°; C4-C5-C6-C7 69°; C5-C6-C7-O8 -179°; C6-C7-O8-H20 177° | 14.05
- 3: C1-O2-C3-C4 174°; C3-C4-C5-C6 -104°; C4-C5-C6-C7 69°; C5-C6-C7-O8 -176°; C6-C7-O8-H20 -61° | 14.18
- 4: C1-O2-C3-C4 169°; C3-C4-C5-C6 102°; C4-C5-C6-C7 -69°; C5-C6-C7-O8 -180°; C6-C7-O8-H20 -63° | 14.35
- 5: C1-O2-C3-C4 -167°; C3-C4-C5-C6 -110°; C4-C5-C6-C7 -177°; C5-C6-C7-O8 65°; C6-C7-O8-H20 -178° | 14.46

## C=C[C@](N)(O)CF

- 1: C1-C2-C3-N4 132°; C2-C3-N4-H11 -67°; C2-C3-O5-H13 -170°; C2-C3-C6-F7 180° | 0.00
- 2: C1-C2-C3-N4 -15°; C2-C3-N4-H11 -54°; C2-C3-O5-H13 -70°; C2-C3-C6-F7 65° | 4.61
- 3: C1-C2-C3-N4 -20°; C2-C3-N4-H11 -39°; C2-C3-O5-H13 160°; C2-C3-C6-F7 -68° | 6.85
- 4: C1-C2-C3-N4 134°; C2-C3-N4-H11 -52°; C2-C3-O5-H13 61°; C2-C3-C6-F7 -53° | 11.13
- 5: C1-C2-C3-N4 -115°; C2-C3-N4-H11 178°; C2-C3-O5-H13 -175°; C2-C3-C6-F7 176° | 11.42

## C=CO[C@H](/C=C/N)C(F)F

- 1: C1-C2-O3-C4 0°; C2-O3-C4-C5 -78°; O3-C4-C5-C6 131°; C5-C6-N7-H17 -152°; O3-C4-C8-F9 -170° | 0.00
- 2: C1-C2-O3-C4 -1°; C2-O3-C4-C5 -157°; O3-C4-C5-C6 121°; C5-C6-N7-H17 18°; O3-C4-C8-F9 75° | 2.66
- 3: C1-C2-O3-C4 170°; C2-O3-C4-C5 -79°; O3-C4-C5-C6 -10°; C5-C6-N7-H17 -17°; O3-C4-C8-F9 177° | 3.14
- 4: C1-C2-O3-C4 7°; C2-O3-C4-C5 -82°; O3-C4-C5-C6 -10°; C5-C6-N7-H17 153°; O3-C4-C8-F9 67° | 3.53
- 5: C1-C2-O3-C4 2°; C2-O3-C4-C5 -80°; O3-C4-C5-C6 127°; C5-C6-N7-H17 -153°; O3-C4-C8-F9 -58° | 4.96

## O=S(=O)(c1ccccc1F)[C@]12CCCCC[C@H]1CCCC2

- 1: O1-S2-C4-C5 -139°; O1-S2-C11-C12 68°; S2 on C11 equatorial; C12 on C11 axial; C16 on C17 equatorial | 0.00
- 2: O1-S2-C4-C5 -139°; O1-S2-C11-C12 -172°; S2 on C11 axial; C12 on C11 equatorial; C16 on C17 axial | 4.72
- 3: O1-S2-C4-C5 -13°; O1-S2-C11-C12 60°; S2 on C11 axial; C12 on C11 equatorial; C16 on C17 axial | 6.01
- 4: O1-S2-C4-C5 143°; O1-S2-C11-C12 177° | 6.53
- 5: O1-S2-C4-C5 -148°; O1-S2-C11-C12 -55°; S2 on C11 axial; C12 on C11 equatorial; C16 on C17 axial | 6.76

## C#C[C@H](N)C#Cc1ccnc(NN)c1

- 1: C2-C3-N4-H17 -62°; N10-C11-N12-N13 15°; C11-N12-N13-H22 26° | 0.00
- 2: C2-C3-N4-H17 -177°; N10-C11-N12-N13 -15°; C11-N12-N13-H22 87° | 0.44
- 3: C2-C3-N4-H17 -177°; N10-C11-N12-N13 -15°; C11-N12-N13-H22 87° | 0.44
- 4: C2-C3-N4-H17 -60°; N10-C11-N12-N13 16°; C11-N12-N13-H22 -87° | 0.59
- 5: C2-C3-N4-H17 53°; N10-C11-N12-N13 -15°; C11-N12-N13-H22 -26° | 0.76

## CC(=O)c1cc(-c2ccc(Cl)cc2)no1

- 1: C1-C2-C4-C5 180°; C5-C6-C7-C8 -1° | 0.00
- 2: C1-C2-C4-C5 0°; C5-C6-C7-C8 -180° | 9.64